**Bond strengths, calculated (isolated molecules, 298.15 K, some bonds left out, ±2 kJ/mol)**

COC(NC(=O)c1ccccc1)C(=O)O

{"bond": "C-O", "radicals_formed": "methyl radical ([CH3]) + [O]C(NC(=O)c1ccccc1)C(=O)O", "bond_dissociation_enthalpy_kj_per_mol": 362.9}
{"bond": "C-O", "radicals_formed": "methoxy radical (C[O]) + O=C(O)[CH]NC(=O)c1ccccc1", "bond_dissociation_enthalpy_kj_per_mol": 295.3}
{"bond": "C-N", "radicals_formed": "CO[CH]C(=O)O + [NH]C(=O)c1ccccc1", "bond_dissociation_enthalpy_kj_per_mol": 360.2}
{"bond": "C-N", "radicals_formed": "COC([NH])C(=O)O + O=[C]c1ccccc1", "bond_dissociation_enthalpy_kj_per_mol": 401.6}
{"bond": "C-C", "radicals_formed": "COC(N[C]=O)C(=O)O + phenyl radical ([c]1ccccc1)", "bond_dissociation_enthalpy_kj_per_mol": 429.0}
{"bond": "C-C", "radicals_formed": "CO[CH]NC(=O)c1ccccc1 + O=[C]O", "bond_dissociation_enthalpy_kj_per_mol": 356.3}
{"bond": "C-O", "radicals_formed": "COC([C]=O)NC(=O)c1ccccc1 + hydroxyl radical ([OH])", "bond_dissociation_enthalpy_kj_per_mol": 463.9}
{"bond": "C-H", "radicals_formed": "[CH2]OC(NC(=O)c1ccccc1)C(=O)O + hydrogen atom ([H])", "bond_dissociation_enthalpy_kj_per_mol": 410.2}
{"bond": "C-H", "radicals_formed": "CO[C](NC(=O)c1ccccc1)C(=O)O + hydrogen atom ([H])", "bond_dissociation_enthalpy_kj_per_mol": 370.0}
{"bond": "N-H", "radicals_formed": "COC([N]C(=O)c1ccccc1)C(=O)O + hydrogen atom ([H])", "bond_dissociation_enthalpy_kj_per_mol": 452.7}
{"bond": "C-H", "radicals_formed": "COC(NC(=O)c1[c]cccc1)C(=O)O + hydrogen atom ([H])", "bond_dissociation_enthalpy_kj_per_mol": 466.5}
{"bond": "C-H", "radicals_formed": "COC(NC(=O)c1c[c]ccc1)C(=O)O + hydrogen atom ([H])", "bond_dissociation_enthalpy_kj_per_mol": 472.6}
{"bond": "C-H", "radicals_formed": "COC(NC(=O)c1cc[c]cc1)C(=O)O + hydrogen atom ([H])", "bond_dissociation_enthalpy_kj_per_mol": 472.7}
{"bond": "O-H", "radicals_formed": "COC(NC(=O)c1ccccc1)C([O])=O + hydrogen atom ([H])", "bond_dissociation_enthalpy_kj_per_mol": 465.1}

Oc1nc[nH]n1

{"bond": "C-O", "radicals_formed": "hydroxyl radical ([OH]) + [c]1nc[nH]n1", "bond_dissociation_enthalpy_kj_per_mol": 504.0}
{"bond": "O-H", "radicals_formed": "[O]c1nc[nH]n1 + hydrogen atom ([H])", "bond_dissociation_enthalpy_kj_per_mol": 381.4}
{"bond": "C-H", "radicals_formed": "Oc1n[c][nH]n1 + hydrogen atom ([H])", "bond_dissociation_enthalpy_kj_per_mol": 496.5}
{"bond": "N-H", "radicals_formed": "OC1=N[N]C=N1 + hydrogen atom ([H])", "bond_dissociation_enthalpy_kj_per_mol": 417.1}

O=C(O)c1cccc(C(=O)CO)c1

{"bond": "C-O", "radicals_formed": "O=[C]c1cccc(C(=O)CO)c1 + hydroxyl radical ([OH])", "bond_dissociation_enthalpy_kj_per_mol": 460.8}
{"bond": "C-C", "radicals_formed": "O=[C]O + O=C(CO)c1c[c]ccc1", "bond_dissociation_enthalpy_kj_per_mol": 446.1}
{"bond": "C-C", "radicals_formed": "O=C(O)c1c[c]ccc1 + O=[C]CO", "bond_dissociation_enthalpy_kj_per_mol": 421.5}
{"bond": "C-C", "radicals_formed": "O=[C]c1cccc(C(=O)O)c1 + [CH2]O", "bond_dissociation_enthalpy_kj_per_mol": 348.6}
{"bond": "C-O", "radicals_formed": "[CH2]C(=O)c1cccc(C(=O)O)c1 + hydroxyl radical ([OH])", "bond_dissociation_enthalpy_kj_per_mol": 377.4}
{"bond": "O-H", "radicals_formed": "[O]C(=O)c1cccc(C(=O)CO)c1 + hydrogen atom ([H])", "bond_dissociation_enthalpy_kj_per_mol": 461.6}
{"bond": "C-H", "radicals_formed": "O=C(O)c1[c]ccc(C(=O)CO)c1 + hydrogen atom ([H])", "bond_dissociation_enthalpy_kj_per_mol": 477.6}
{"bond": "C-H", "radicals_formed": "O=C(O)c1c[c]cc(C(=O)CO)c1 + hydrogen atom ([H])", "bond_dissociation_enthalpy_kj_per_mol": 474.2}
{"bond": "C-H", "radicals_formed": "O=C(CO)c1[c]ccc(C(=O)O)c1 + hydrogen atom ([H])", "bond_dissociation_enthalpy_kj_per_mol": 471.5}
{"bond": "C-H", "radicals_formed": "O=C(O)c1cccc(C(=O)[CH]O)c1 + hydrogen atom ([H])", "bond_dissociation_enthalpy_kj_per_mol": 335.5}
{"bond": "O-H", "radicals_formed": "[O]CC(=O)c1cccc(C(=O)O)c1 + hydrogen atom ([H])", "bond_dissociation_enthalpy_kj_per_mol": 458.6}
{"bond": "C-H", "radicals_formed": "O=C(O)c1[c]c(C(=O)CO)ccc1 + hydrogen atom ([H])", "bond_dissociation_enthalpy_kj_per_mol": 474.0}

CS(=O)(=O)OCC(=O)OCC1CC1

{"bond": "C-S", "radicals_formed": "methyl radical ([CH3]) + O=C(CO[S](=O)=O)OCC1CC1", "bond_dissociation_enthalpy_kj_per_mol": 329.5}
{"bond": "O-S", "radicals_formed": "C[S](=O)=O + [O]CC(=O)OCC1CC1", "bond_dissociation_enthalpy_kj_per_mol": 348.3}
{"bond": "C-O", "radicals_formed": "CS([O])(=O)=O + [CH2]C(=O)OCC1CC1", "bond_dissociation_enthalpy_kj_per_mol": 344.7}
{"bond": "C-C", "radicals_formed": "[CH2]OS(C)(=O)=O + O=[C]OCC1CC1", "bond_dissociation_enthalpy_kj_per_mol": 384.6}
{"bond": "C-O", "radicals_formed": "CS(=O)(=O)OC[C]=O + [O]CC1CC1", "bond_dissociation_enthalpy_kj_per_mol": 423.5}
{"bond": "C-O", "radicals_formed": "CS(=O)(=O)OCC([O])=O + [CH2]C1CC1", "bond_dissociation_enthalpy_kj_per_mol": 380.4}
{"bond": "C-C", "radicals_formed": "[CH2]OC(=O)COS(C)(=O)=O + [CH]1CC1", "bond_dissociation_enthalpy_kj_per_mol": 418.6}
{"bond": "C-H", "radicals_formed": "[CH2]S(=O)(=O)OCC(=O)OCC1CC1 + hydrogen atom ([H])", "bond_dissociation_enthalpy_kj_per_mol": 438.1}
{"bond": "C-H", "radicals_formed": "CS(=O)(=O)O[CH]C(=O)OCC1CC1 + hydrogen atom ([H])", "bond_dissociation_enthalpy_kj_per_mol": 399.2}
{"bond": "C-H", "radicals_formed": "CS(=O)(=O)OCC(=O)O[CH]C1CC1 + hydrogen atom ([H])", "bond_dissociation_enthalpy_kj_per_mol": 406.4}
{"bond": "C-H", "radicals_formed": "CS(=O)(=O)OCC(=O)OC[C]1CC1 + hydrogen atom ([H])", "bond_dissociation_enthalpy_kj_per_mol": 450.0}
{"bond": "C-H", "radicals_formed": "CS(=O)(=O)OCC(=O)OCC1[CH]C1 + hydrogen atom ([H])", "bond_dissociation_enthalpy_kj_per_mol": 456.3}

CC(C)n1ncc(O)c1OC(=O)n1cnc(O)n1

{"bond": "C-C", "radicals_formed": "methyl radical ([CH3]) + C[CH]n1ncc(O)c1OC(=O)n1cnc(O)n1", "bond_dissociation_enthalpy_kj_per_mol": 357.1}
{"bond": "C-N", "radicals_formed": "isopropyl radical (C[CH]C) + O=C(OC1=C(O)C=N[N]1)n1cnc(O)n1", "bond_dissociation_enthalpy_kj_per_mol": 340.9}
{"bond": "C-O", "radicals_formed": "CC(C)n1nc[c]c1OC(=O)n1cnc(O)n1 + hydroxyl radical ([OH])", "bond_dissociation_enthalpy_kj_per_mol": 479.2}
{"bond": "C-O", "radicals_formed": "CC(C)n1[c]c(O)cn1 + [O]C(=O)n1cnc(O)n1", "bond_dissociation_enthalpy_kj_per_mol": 456.7}
{"bond": "C-O", "radicals_formed": "CC(C)n1ncc(O)c1[O] + O=[C]n1cnc(O)n1", "bond_dissociation_enthalpy_kj_per_mol": 244.0}
{"bond": "C-N", "radicals_formed": "CC(C)n1ncc(O)c1O[C]=O + OC1=N[N]C=N1", "bond_dissociation_enthalpy_kj_per_mol": 387.4}
{"bond": "C-O", "radicals_formed": "CC(C)n1ncc(O)c1OC(=O)n1cn[c]n1 + hydroxyl radical ([OH])", "bond_dissociation_enthalpy_kj_per_mol": 509.7}
{"bond": "C-H", "radicals_formed": "[CH2]C(C)n1ncc(O)c1OC(=O)n1cnc(O)n1 + hydrogen atom ([H])", "bond_dissociation_enthalpy_kj_per_mol": 429.2}
{"bond": "C-H", "radicals_formed": "C[C](C)n1ncc(O)c1OC(=O)n1cnc(O)n1 + hydrogen atom ([H])", "bond_dissociation_enthalpy_kj_per_mol": 394.6}
{"bond": "C-H", "radicals_formed": "CC(C)n1n[c]c(O)c1OC(=O)n1cnc(O)n1 + hydrogen atom ([H])", "bond_dissociation_enthalpy_kj_per_mol": 493.0}
{"bond": "O-H", "radicals_formed": "CC(C)n1ncc([O])c1OC(=O)n1cnc(O)n1 + hydrogen atom ([H])", "bond_dissociation_enthalpy_kj_per_mol": 347.2}
{"bond": "C-H", "radicals_formed": "CC(C)n1ncc(O)c1OC(=O)n1[c]nc(O)n1 + hydrogen atom ([H])", "bond_dissociation_enthalpy_kj_per_mol": 502.7}
{"bond": "O-H", "radicals_formed": "CC(C)n1ncc(O)c1OC(=O)n1cnc([O])n1 + hydrogen atom ([H])", "bond_dissociation_enthalpy_kj_per_mol": 389.4}

CS(=O)(=O)C1CCCC(F)N1

{"bond": "C-S", "radicals_formed": "methyl radical ([CH3]) + O=[S](=O)C1CCCC(F)N1", "bond_dissociation_enthalpy_kj_per_mol": 302.1}
{"bond": "C-S", "radicals_formed": "C[S](=O)=O + FC1CCC[CH]N1", "bond_dissociation_enthalpy_kj_per_mol": 280.7}
{"bond": "C-F", "radicals_formed": "CS(=O)(=O)C1CCC[CH]N1 + fluorine atom ([F])", "bond_dissociation_enthalpy_kj_per_mol": 478.4}
{"bond": "C-H", "radicals_formed": "[CH2]S(=O)(=O)C1CCCC(F)N1 + hydrogen atom ([H])", "bond_dissociation_enthalpy_kj_per_mol": 436.5}
{"bond": "C-H", "radicals_formed": "CS(=O)(=O)C1[CH]CCC(F)N1 + hydrogen atom ([H])", "bond_dissociation_enthalpy_kj_per_mol": 428.8}
{"bond": "C-H", "radicals_formed": "CS(=O)(=O)C1C[CH]CC(F)N1 + hydrogen atom ([H])", "bond_dissociation_enthalpy_kj_per_mol": 419.3}
{"bond": "C-H", "radicals_formed": "CS(=O)(=O)C1CC[CH]C(F)N1 + hydrogen atom ([H])", "bond_dissociation_enthalpy_kj_per_mol": 423.0}
{"bond": "C-H", "radicals_formed": "CS(=O)(=O)C1CCC[C](F)N1 + hydrogen atom ([H])", "bond_dissociation_enthalpy_kj_per_mol": 419.8}
{"bond": "N-H", "radicals_formed": "CS(=O)(=O)C1CCCC(F)[N]1 + hydrogen atom ([H])", "bond_dissociation_enthalpy_kj_per_mol": 421.8}